## Conformers (computed, gas phase, atoms numbered as in the SMILES, hydrogens last, from a machine-learned potential, ±0.1 kcal/mol)

### CS[C@H]1CC[C@@H](C#N)O1

conformer: shape; relative energy (kcal/mol)
1: C1-S2-C3-C4 -169°; 0.00
2: C1-S2-C3-C4 177°; 0.68
3: C1-S2-C3-C4 -62°; 1.04
4: C1-S2-C3-C4 -58°; 2.79
5: C1-S2-C3-C4 77°; 3.33

### C=C=COc1ccccc1

conformer: shape | relative energy (kcal/mol)
1: C2-C3-O4-C5 142°; C3-O4-C5-C6 -24° | 0.00
2: C2-C3-O4-C5 -7°; C3-O4-C5-C6 112° | 0.27